Computed bond strengths of C=Cc1cc(O)ccn1 (gas phase, 298.15 K, ±2 kJ/mol)

| bond | radicals formed | bond dissociation enthalpy (kJ/mol) |
| --- | --- | --- |
| O-H | C=Cc1cc([O])ccn1 + [H] (hydrogen atom) | 393.9 |
| C-H | C=Cc1cc(O)c[c]n1 + [H] (hydrogen atom) | 446.7 |
| C-H | C=[C]c1cc(O)ccn1 + [H] (hydrogen atom) | 462.5 |
| C-H | [CH]=Cc1cc(O)ccn1 + [H] (hydrogen atom) | 470.4 |
| C-C | [CH]=C (vinyl radical) + Oc1c[c]ncc1 | 470.6 |
| C-O | C=Cc1c[c]ccn1 + [OH] (hydroxyl radical) | 470.7 |
| C-H | C=Cc1[c]c(O)ccn1 + [H] (hydrogen atom) | 474.8 |
| C-H | C=Cc1cc(O)[c]cn1 + [H] (hydrogen atom) | 478.4 |